Conformers, computed (gas phase, atoms numbered as in the SMILES, hydrogens last, from a machine-learned potential, ±0.004 eV)

C[C@@H]1S[C@@H](Cl)C[C@@H]1[C@H](O)c1cccs1:

conformer: shape | ΔE (eV)
1: C6-C7-C8-O9 -179°; C7-C8-O9-H24 -169°; C7-C8-C10-C11 -116° | 0.000
2: C6-C7-C8-O9 -172°; C7-C8-O9-H24 -84°; C7-C8-C10-C11 32° | 0.054
3: C6-C7-C8-O9 164°; C7-C8-O9-H24 -175°; C7-C8-C10-C11 -110° | 0.109
4: C6-C7-C8-O9 -54°; C7-C8-O9-H24 170°; C7-C8-C10-C11 117° | 0.115
5: C6-C7-C8-O9 163°; C7-C8-O9-H24 -175°; C7-C8-C10-C11 73° | 0.141

C[C@@H]1S[C@H](Cl)C[C@@H]1[C@@H](O)c1cccs1:

1: C6-C7-C8-O9 59°; C7-C8-O9-H24 170°; C7-C8-C10-C11 125° | 0.000
2: C6-C7-C8-O9 58°; C7-C8-O9-H24 168°; C7-C8-C10-C11 -57° | 0.039
3: C6-C7-C8-O9 49°; C7-C8-O9-H24 172°; C7-C8-C10-C11 133° | 0.055
4: C6-C7-C8-O9 48°; C7-C8-O9-H24 171°; C7-C8-C10-C11 -48° | 0.098
5: C6-C7-C8-O9 -46°; C7-C8-O9-H24 175°; C7-C8-C10-C11 -91° | 0.100